**Computed conformers (gas phase, atoms numbered as in the SMILES, hydrogens last, from a machine-learned potential, ±0.1 kcal/mol)**

**CO[C@@H]1N[C@@H](S(N)(=O)=O)[C@]2(F)C[C@H](Cl)[C@@]2(N)N1**

conformer	shape	energy above the lowest (kcal/mol)
1	C1-O2-C3-N4 -64°; N4-C5-S6-N7 -76°; C5-S6-N7-H24 113°; C13-C15-N16-H29 45°; O2 on C3 axial; S6 on C5 equatorial; F11 on C10 axial; C12 on C10 equatorial; C13 on C15 equatorial; N16 on C15 axial; hydrogen bond N16-H···O2 2.05 Å	0.00
2	C1-O2-C3-N4 -163°; N4-C5-S6-N7 56°; C5-S6-N7-H24 64°; C13-C15-N16-H29 171°; O2 on C3 axial; S6 on C5 equatorial; F11 on C10 axial; C12 on C10 equatorial; C13 on C15 equatorial; N16 on C15 axial; hydrogen bond N16-H···O2 2.06 Å	1.64
3	C1-O2-C3-N4 -65°; N4-C5-S6-N7 45°; C5-S6-N7-H24 99°; C13-C15-N16-H29 -166°; O2 on C3 axial; S6 on C5 equatorial; F11 on C10 axial; C12 on C10 equatorial; C13 on C15 equatorial; N16 on C15 axial; hydrogen bond N16-H···O2 2.08 Å	2.88
4	C1-O2-C3-N4 66°; N4-C5-S6-N7 -67°; C5-S6-N7-H24 133°; C13-C15-N16-H29 61°	3.20
5	C1-O2-C3-N4 -76°; N4-C5-S6-N7 50°; C5-S6-N7-H24 100°; C13-C15-N16-H29 40°	3.48

**N#CCC1=C[C@@H](Cl)C1**

conformer	shape	energy above the lowest (kcal/mol)
1	C2-C3-C4-C5 127°	0.00
2	C2-C3-C4-C5 -130°	0.29